Conformers of COCc1ccc(Br)s1, computed (isolated molecules, atoms numbered as in the SMILES, hydrogens last, from a machine-learned potential, ±0.1 kcal/mol):

conformer	shape	energy above the lowest (kcal/mol)
1	C1-O2-C3-C4 65°; O2-C3-C4-C5 -124°	0.00
2	C1-O2-C3-C4 180°; O2-C3-C4-C5 0°	1.67